Relaxed molecules: calculated positions (Å); atoms in no particular order

9
C3H4O2
H -1.503 -0.962 -1.561
O 0.927 -1.279 -0.920
C 0.269 -0.444 -0.339
C -1.188 -0.279 -0.756
H 1.814 0.208 0.963
H 0.666 1.483 0.460
O -1.924 0.529 -0.248
H 0.165 0.304 1.647
C 0.775 0.440 0.755

Bonds of each atom but hydrogen, with their lengths:
O2: C3 1.212
C3: O2 1.212, C4 1.524, C9 1.495
C4: H1 1.102, C3 1.524, O7 1.205
O7: C4 1.205
C9: C3 1.495, H5 1.085, H6 1.089, H8 1.089

Double bonds: O2=C3, C4=O7

SMILES: CC(=O)C=O

Atoms in the order of the SMILES: C9, C3, O2, C4, O7

---

21
C9H11N
C 1.768 -3.096 -0.341
C -0.880 2.186 -0.653
C 0.059 -0.064 0.220
H -0.201 -2.775 0.253
C 0.407 1.963 -1.396
H -1.742 1.625 -0.982
N 2.803 -3.587 -0.187
C -0.692 -0.445 1.419
H 1.079 2.799 -1.509
C 0.464 -2.457 -0.545
H -1.091 3.172 -0.269
H -1.834 0.082 3.108
C 0.592 -0.961 -0.628
H 0.383 1.285 -2.234
H 1.177 -0.597 -1.462
H 0.768 1.910 0.773
H -0.735 -1.497 1.675
H -1.303 1.486 2.029
C 0.236 1.396 -0.018
C -1.308 0.424 2.229
H 0.053 -2.846 -1.478

Bonds of each atom but hydrogen, with their lengths:
C1: N7 1.156, C10 1.466
C2: C5 1.503, H6 1.080, H11 1.079, C19 1.508
C3: C8 1.465, C13 1.345, C19 1.490
C5: C2 1.503, H9 1.079, H14 1.078, C19 1.500
N7: C1 1.156
C8: C3 1.465, H17 1.084, C20 1.338
C10: C1 1.466, H4 1.086, C13 1.504, H21 1.091
C13: C3 1.345, C10 1.504, H15 1.082
C19: C2 1.508, C3 1.490, C5 1.500, H16 1.083
C20: C8 1.338, H12 1.080, H18 1.081

Double bonds: C3=C13, C8=C20
Triple bond: C1#N7

SMILES: C=C/C(=C\CC#N)C1CC1

Atoms in the order of the SMILES: C20, C8, C3, C13, C10, C1, N7, C19, C2, C5

---

19
C8H8ClNO
H -0.408 -0.832 -1.912
C 0.207 0.570 -0.405
H -2.421 -1.949 1.300
H -0.807 -1.653 0.614
H 1.200 1.884 0.988
N 2.810 -0.154 -1.156
C -1.162 0.968 0.007
H -1.327 2.037 0.090
C 1.316 1.145 0.207
C 1.738 -0.694 -1.738
C -1.585 -1.258 1.259
H 3.461 1.177 0.267
H 1.935 -1.420 -2.516
Cl -0.916 -1.131 2.909
C 0.427 -0.371 -1.403
C -2.027 0.100 0.817
H -2.769 0.575 1.450
O -2.254 0.257 -0.583
C 2.584 0.750 -0.198

Bonds of each atom but hydrogen, with their lengths:
C2: C7 1.484, C9 1.391, C15 1.389
N6: C10 1.334, C19 1.336
C7: C2 1.484, H8 1.085, C16 1.469, O18 1.430
C9: C2 1.391, H5 1.081, C19 1.388
C10: N6 1.334, H13 1.082, C15 1.391
C11: H3 1.085, H4 1.085, Cl14 1.785, C16 1.495
Cl14: C11 1.785
C15: H1 1.081, C2 1.389, C10 1.391
C16: C7 1.469, C11 1.495, H17 1.085, O18 1.427
O18: C7 1.430, C16 1.427
C19: N6 1.336, C9 1.388, H12 1.081

Aromatic bonds: C2:C9, C2:C15, N6:C10, N6:C19, C9:C19, C10:C15

SMILES: ClC[C@@H]1O[C@@H]1c1ccncc1

Atoms in the order of the SMILES: Cl14, C11, C16, O18, C7, C2, C9, C19, N6, C10, C15

---

16
C5H6N2O3
O -2.032 -1.458 0.356
H -2.322 -2.170 0.939
C -0.142 -0.271 -0.401
H -0.343 1.834 -0.722
C 2.073 0.430 -1.086
H 3.141 0.349 -0.851
N 1.281 -0.229 -0.209
H -0.363 -0.501 -1.445
H 1.674 -0.792 0.528
C -0.660 1.444 1.313
C -0.699 -1.382 0.461
O 1.645 1.055 -2.037
H -1.872 1.031 -0.337
O -0.035 -2.106 1.153
C -0.812 1.079 -0.095
N -0.532 1.689 2.435

Bonds of each atom but hydrogen, with their lengths:
O1: H2 0.965, C11 1.339
C3: N7 1.437, H8 1.092, C11 1.512, C15 1.538
C5: H6 1.097, N7 1.353, O12 1.216
N7: C3 1.437, C5 1.353, H9 1.007
C10: C15 1.462, N16 1.156
C11: O1 1.339, C3 1.512, O14 1.202
O12: C5 1.216
O14: C11 1.202
C15: C3 1.538, H4 1.088, C10 1.462, H13 1.088
N16: C10 1.156

Double bonds: C5=O12, C11=O14
Triple bond: C10#N16

SMILES: N#CC[C@@H](NC=O)C(=O)O

Atoms in the order of the SMILES: N16, C10, C15, C3, N7, C5, O12, C11, O14, O1

---

17
C6H8N2S
C 1.341 -0.509 -0.235
H 1.721 1.486 -0.011
C -0.048 -0.253 -0.676
C -2.064 0.547 -1.870
H -1.213 -1.547 0.589
H 1.194 0.946 2.732
H -2.742 1.060 -2.530
C -1.202 -0.830 -0.218
N 2.262 0.626 0.029
H -3.364 -0.703 -0.687
C -2.361 -0.372 -0.903
N 0.782 0.290 2.083
S -0.383 0.852 -1.955
H -0.004 0.728 1.625
C 1.744 -0.185 1.149
H 1.833 -1.338 -0.727
H 2.507 -0.799 1.607

Bonds of each atom but hydrogen, with their lengths:
C1: C3 1.480, N9 1.485, C15 1.477, H16 1.082
C3: C1 1.480, C8 1.369, S13 1.723
C4: H7 1.076, C11 1.367, S13 1.711
C8: C3 1.369, H5 1.080, C11 1.422
N9: C1 1.485, H2 1.017, C15 1.477
C11: C4 1.367, C8 1.422, H10 1.078
N12: H6 1.011, H14 1.010, C15 1.422
S13: C3 1.723, C4 1.711
C15: C1 1.477, N9 1.477, N12 1.422, H17 1.081

Aromatic bonds: C3:C8, C3:S13, C4:C11, C4:S13, C8:C11

SMILES: N[C@@H]1N[C@@H]1c1cccs1

Atoms in the order of the SMILES: N12, C15, N9, C1, C3, C8, C11, C4, S13

---

19
C5H11NOS
H -1.809 1.085 -1.431
C -2.069 0.152 -0.934
H 0.053 -2.105 0.099
H 2.012 -3.225 0.972
H -1.606 -0.703 -1.424
C 0.996 -1.573 0.150
O -2.235 1.432 1.357
H -0.434 2.696 0.613
H 0.549 0.740 1.587
H 0.041 2.214 -0.880
H 3.022 -1.700 0.705
S -1.573 0.223 0.791
C 2.065 -2.200 0.635
H 0.648 -0.080 -1.346
H 2.036 0.229 -0.316
H -3.149 0.035 -0.926
C 0.188 0.785 0.557
N 0.251 2.142 0.107
C 1.013 -0.148 -0.316

Bonds of each atom but hydrogen, with their lengths:
C2: H1 1.089, H5 1.089, S12 1.796, H16 1.086
C6: H3 1.084, C13 1.331, C19 1.499
O7: S12 1.490
S12: C2 1.796, O7 1.490, C17 1.863
C13: H4 1.080, C6 1.331, H11 1.082
C17: H9 1.092, S12 1.863, N18 1.431, C19 1.521
N18: H8 1.016, H10 1.012, C17 1.431
C19: C6 1.499, H14 1.095, H15 1.090, C17 1.521

Double bonds: C6=C13, O7=S12

SMILES: C=CC[C@@H](N)[S@](C)=O

Atoms in the order of the SMILES: C13, C6, C19, C17, N18, S12, C2, O7